Calculated electron affinities of radicals (isolated molecules, 298.15 K, machine-learned potential, ±0.7 kcal/mol):

{"radical": "C=C(C=Cc1ccc(C)cc1)c1ccc([NH])cc1", "anion": "C=C(C=Cc1ccc(C)cc1)c1ccc([NH-])cc1", "electron_affinity_kcal_per_mol": 43.0}